Conformers (calculated, gas phase, atoms numbered as in the SMILES, hydrogens last, ±0.4 kJ/mol)

**O=C(O)Cc1ccc(Cl)o1**

| conformer | shape | energy above the lowest (kJ/mol) |
| --- | --- | --- |
| 1 | O1-C2-O3-H11 0°; O1-C2-C4-C5 3°; C2-C4-C5-C6 -1° | 0.00 |
| 2 | O1-C2-O3-H11 1°; O1-C2-C4-C5 -138°; C2-C4-C5-C6 -119° | 1.77 |
| 3 | O1-C2-O3-H11 -178°; O1-C2-C4-C5 139°; C2-C4-C5-C6 -110° | 11.72 |
| 4 | O1-C2-O3-H11 180°; O1-C2-C4-C5 -3°; C2-C4-C5-C6 3° | 21.91 |

**COC(=O)Cc1cc(Br)nc(N(C)C2CCCCC2)c1B(O)O**

| conformer | shape | energy above the lowest (kJ/mol) |
| --- | --- | --- |
| 1 | C1-O2-C3-O4 1°; O2-C3-C5-C6 102°; C3-C5-C6-C7 -93°; N10-C11-N12-C13 -9°; C11-N12-C14-C15 -82°; N12 on C14 equatorial; hydrogen bond O23-H···O4 1.82 Å | 0.00 |
| 2 | C1-O2-C3-O4 -1°; O2-C3-C5-C6 -173°; C3-C5-C6-C7 -112°; N10-C11-N12-C13 -52°; C11-N12-C14-C15 54°; N12 on C14 equatorial | 6.55 |
| 3 | C1-O2-C3-O4 1°; O2-C3-C5-C6 89°; C3-C5-C6-C7 13°; N10-C11-N12-C13 57°; C11-N12-C14-C15 73°; N12 on C14 equatorial | 16.94 |
| 4 | C1-O2-C3-O4 -2°; O2-C3-C5-C6 -76°; C3-C5-C6-C7 -54°; N10-C11-N12-C13 158°; C11-N12-C14-C15 -92°; N12 on C14 equatorial | 34.10 |
| 5 | C1-O2-C3-O4 -4°; O2-C3-C5-C6 -71°; C3-C5-C6-C7 -86°; N10-C11-N12-C13 -166°; C11-N12-C14-C15 -150°; N12 on C14 equatorial | 43.63 |